## Computed isomers (isolated molecules, 298.15 K)

### C8H17NOSi (±0.2 kcal/mol)

isomer: relative enthalpy (kcal/mol)
- C=C(C)C/C(=N/O)[Si](C)(C)C: 0.4
- C=C(C)C/C(=N\O)[Si](C)(C)C: 0.0

### C6H10F2O (±0.19 kcal/mol)

- OC[C@@H]1CC[C@@H]1C(F)F: 1.2
- OC[C@@H]1CC[C@H]1C(F)F: 0.0

### C13H16N2O2S (±0.8 kcal/mol)

- O=C(Oc1cccnn1)[C@@H]1SCC[C@H]2CCC[C@@H]21: 1.9
- COc1cccc(CCO)c1[C@@H](C)c1cnsn1: 0.0

### C7H8N4 (±0.2 kcal/mol)

- c1nnnc2c1N[C@@H]1CC[C@@H]21: 27.9
- c1nnnc2c1N[C@@H]1CC[C@H]21: 0.0

### C6H14O2Si (±0.4 kcal/mol)

- C[Si](C)(C)CO/C=C\O: 38.5
- CC(C)CC(=O)OC[SiH3]: 34.1
- CC(C)COC(=O)C[SiH3]: 27.9
- C[Si](C)(C)[C@@H](O)/C=C\O: 26.7
- C[Si](C)(C)[C@@H](O)CC=O: 20.3
- CO/C=C\O[Si](C)(C)C: 13.3
- C[Si](C)(C)O/C=C/CO: 3.3
- COC(=O)C[Si](C)(C)C: 0.0

### C13H13ClO2S (±0.3 kcal/mol)

- CS(=O)(=O)[C@H]1C=C[C@@H](c2ccc(Cl)cc2)C=C1: 0.3
- CS(=O)(=O)[C@H]1C=C[C@H](c2ccc(Cl)cc2)C=C1: 0.0